Calculated conformers (isolated molecules, atoms numbered as in the SMILES, hydrogens last, ±0.4 kJ/mol)

**CP(C)c1ccc(CN)cc1**

conformer: shape, relative energy (kJ/mol)
1: C1-P2-C4-C5 133°; C6-C7-C8-N9 -138°; C7-C8-N9-H22 65°, 0.00
2: C1-P2-C4-C5 50°; C6-C7-C8-N9 89°; C7-C8-N9-H22 57°, 0.23

**C=C[C@@H](N)S/C=C/[C@H]1CO1**

1: C1-C2-C3-N4 0°; C2-C3-N4-H15 63°; C2-C3-S5-C6 -65°; C3-S5-C6-C7 -147°; C6-C7-C8-C9 -75°, 0.00
2: C1-C2-C3-N4 1°; C2-C3-N4-H15 -179°; C2-C3-S5-C6 -62°; C3-S5-C6-C7 -151°; C6-C7-C8-C9 -76°, 0.04
3: C1-C2-C3-N4 -8°; C2-C3-N4-H15 -63°; C2-C3-S5-C6 -64°; C3-S5-C6-C7 -177°; C6-C7-C8-C9 155°, 1.31
4: C1-C2-C3-N4 131°; C2-C3-N4-H15 57°; C2-C3-S5-C6 63°; C3-S5-C6-C7 150°; C6-C7-C8-C9 -65°, 2.72
5: C1-C2-C3-N4 127°; C2-C3-N4-H15 176°; C2-C3-S5-C6 63°; C3-S5-C6-C7 -172°; C6-C7-C8-C9 154°, 3.65

**C=C[C@@H](N)S/C=C\[C@@H]1CO1**

1: C1-C2-C3-N4 0°; C2-C3-N4-H15 64°; C2-C3-S5-C6 -64°; C3-S5-C6-C7 -145°; C6-C7-C8-C9 -144°, 0.00
2: C1-C2-C3-N4 4°; C2-C3-N4-H15 -178°; C2-C3-S5-C6 167°; C3-S5-C6-C7 138°; C6-C7-C8-C9 -154°, 5.48
3: C1-C2-C3-N4 9°; C2-C3-N4-H15 60°; C2-C3-S5-C6 69°; C3-S5-C6-C7 -149°; C6-C7-C8-C9 -142°, 6.52
4: C1-C2-C3-N4 -5°; C2-C3-N4-H15 -61°; C2-C3-S5-C6 169°; C3-S5-C6-C7 -156°; C6-C7-C8-C9 -144°, 7.10
5: C1-C2-C3-N4 -8°; C2-C3-N4-H15 -61°; C2-C3-S5-C6 -63°; C3-S5-C6-C7 172°; C6-C7-C8-C9 -89°, 12.13

**C=C(C)[C@@H]1CC[C@@H]1S(C)(=O)=O**

1: C1-C2-C4-C5 1°; C6-C7-S8-C9 74°, 0.00
2: C1-C2-C4-C5 13°; C6-C7-S8-C9 -170°, 0.05
3: C1-C2-C4-C5 -158°; C6-C7-S8-C9 -172°, 2.35
4: C1-C2-C4-C5 9°; C6-C7-S8-C9 -53°, 5.93
5: C1-C2-C4-C5 5°; C6-C7-S8-C9 68°, 7.57